## Reaction enthalpies from bond strengths (calculated, isolated molecules, 298.15 K, bond dissociation enthalpies in kJ/mol, machine-learned potential, ±2 kJ/mol)

C=CCC(=O)N(C)CC=O + water (O) → allyl alcohol (C=CCO) + CN(C=O)CC=O; broken C-C in C=CCC(=O)N(C)CC=O 299.7, O-H in water (O) 496.4; formed C-O in allyl alcohol (C=CCO) 331.2, C-H in CN(C=O)CC=O 398.5; ΔH 796.1 - 729.7 = 66.4 kJ/mol

CSCSCc1ccccc1 + hydrogen ([H][H]) → methanethiol (CS) + CSCc1ccccc1; broken S-C in CSCSCc1ccccc1 285.0, H-H in hydrogen ([H][H]) 435.4; formed S-H in methanethiol (CS) 360.3, C-H in CSCc1ccccc1 394.3; ΔH 720.4 - 754.6 = -34.2 kJ/mol

C#CCC(O)CC=O + chloromethane (CCl) → propanal (CCC=O) + C#CCC(O)Cl; broken C-C in C#CCC(O)CC=O 344.1, C-Cl in chloromethane (CCl) 349.7; formed C-C in propanal (CCC=O) 349.2, C-Cl in C#CCC(O)Cl 350.2; ΔH 693.8 - 699.4 = -5.6 kJ/mol

Nc1ccc([N+](=O)[O-])cc1 + hydrogen sulfide (S) → O=[N+]([O-])c1ccc(NS)cc1 + hydrogen ([H][H]); broken N-H in Nc1ccc([N+](=O)[O-])cc1 392.1, S-H in hydrogen sulfide (S) 380.5; formed N-S in O=[N+]([O-])c1ccc(NS)cc1 231.1, H-H in hydrogen ([H][H]) 435.4; ΔH 772.6 - 666.5 = 106.1 kJ/mol